Calculated positions (Å), molecules relaxed and distorted. Atoms in the order of the SMILES, hydrogens last

**O=C(O)c1ccc(B(O)O)o1**

5170 meV higher:
O1: at (-1.983, 1.960, 2.231)
C2: at (-2.043, 1.366, 1.317)
O3: at (-2.979, 1.200, 0.396)
C4: at (-0.671, 0.886, 0.857)
C5: at (0.444, 0.847, 1.458)
C6: at (1.413, 0.155, 0.639)
C7: at (0.683, -0.438, -0.406)
B8: at (1.132, -1.524, -1.391)
O9: at (0.134, -1.491, -2.585)
O10: at (2.299, -1.729, -1.471)
O11: at (-0.498, 0.031, -0.314)
H12: at (-3.666, 1.831, 0.966)
H13: at (0.790, 1.330, 2.615)
H14: at (2.385, -0.002, 0.746)
H15: at (0.388, -2.119, -3.162)
H16: at (2.642, -2.310, -2.109)

Relaxed:
O1: at (-2.093, 2.200, 2.207)
C2: at (-1.964, 1.485, 1.245)
O3: at (-2.960, 1.196, 0.392)
C4: at (-0.697, 0.845, 0.887)
C5: at (0.507, 0.904, 1.523)
C6: at (1.382, 0.092, 0.757)
C7: at (0.652, -0.405, -0.291)
B8: at (1.041, -1.344, -1.463)
O9: at (0.092, -1.653, -2.385)
O10: at (2.331, -1.788, -1.467)
O11: at (-0.630, 0.059, -0.210)
H12: at (-3.734, 1.665, 0.728)
H13: at (0.713, 1.461, 2.419)
H14: at (2.422, -0.113, 0.941)
H15: at (0.374, -2.241, -3.086)
H16: at (2.564, -2.362, -2.196)

**C=C(C)NC(=O)Nc1ccc(N)cc1**

Relaxed:
C1: at (-1.773, -2.997, -2.259)
C2: at (-0.967, -2.463, -1.337)
C3: at (-0.141, -3.288, -0.400)
N4: at (-0.779, -1.089, -1.117)
C5: at (-1.405, -0.051, -1.759)
O6: at (-2.250, -0.179, -2.622)
N7: at (-0.981, 1.203, -1.353)
C8: at (-0.164, 1.470, -0.223)
C9: at (-0.719, 1.869, 0.991)
C10: at (0.091, 2.138, 2.085)
C11: at (1.478, 1.993, 1.995)
N12: at (2.287, 2.193, 3.111)
C13: at (2.032, 1.580, 0.781)
C14: at (1.220, 1.335, -0.318)
H15: at (-1.824, -4.073, -2.326)
H16: at (-2.363, -2.393, -2.925)
H17: at (0.923, -3.071, -0.522)
H18: at (-0.298, -4.346, -0.591)
H19: at (-0.406, -3.080, 0.638)
H20: at (-0.130, -0.842, -0.389)
H21: at (-1.588, 1.931, -1.691)
H22: at (-1.792, 1.967, 1.076)
H23: at (-0.353, 2.447, 3.021)
H24: at (3.243, 2.428, 2.899)
H25: at (1.899, 2.810, 3.805)
H26: at (3.104, 1.465, 0.694)
H27: at (1.653, 1.041, -1.264)

515 meV higher:
C1: at (-1.809, -2.982, -2.235)
C2: at (-1.000, -2.475, -1.342)
C3: at (-0.145, -3.288, -0.429)
N4: at (-0.804, -1.078, -1.072)
C5: at (-1.400, -0.083, -1.777)
O6: at (-2.277, -0.175, -2.640)
N7: at (-1.014, 1.179, -1.380)
C8: at (-0.175, 1.466, -0.219)
C9: at (-0.701, 1.854, 0.992)
C10: at (0.064, 2.124, 2.086)
C11: at (1.483, 1.957, 1.978)
N12: at (2.289, 2.237, 3.119)
C13: at (2.065, 1.560, 0.796)
C14: at (1.243, 1.387, -0.310)
H15: at (-1.886, -4.088, -2.294)
H16: at (-2.393, -2.431, -2.908)
H17: at (0.894, -3.065, -0.520)
H18: at (-0.293, -4.335, -0.546)
H19: at (-0.366, -3.085, 0.623)
H20: at (-0.135, -0.837, -0.370)
H21: at (-1.577, 1.907, -1.670)
H22: at (-1.811, 1.955, 1.048)
H23: at (-0.346, 2.439, 3.032)
H24: at (3.261, 2.380, 2.884)
H25: at (1.929, 2.808, 3.824)
H26: at (3.111, 1.461, 0.713)
H27: at (1.681, 1.028, -1.247)

**CSCOC(=O)/C=C\P(C)C**

Relaxed:
C1: at (-2.647, -1.482, -0.930)
S2: at (-2.089, -2.353, 0.546)
C3: at (-1.914, -0.964, 1.642)
O4: at (-0.802, -0.156, 1.218)
C5: at (-0.497, 0.859, 2.049)
O6: at (-1.073, 1.060, 3.091)
C7: at (0.606, 1.700, 1.548)
C8: at (1.187, 1.636, 0.340)
P9: at (0.828, 0.549, -1.081)
C10: at (1.622, -1.023, -0.552)
C11: at (2.159, 1.168, -2.189)
H12: at (-3.578, -0.954, -0.729)
H13: at (-2.822, -2.236, -1.692)
H14: at (-1.884, -0.788, -1.273)
H15: at (-1.730, -1.343, 2.645)
H16: at (-2.813, -0.350, 1.651)
H17: at (0.914, 2.453, 2.261)
H18: at (1.951, 2.385, 0.148)
H19: at (0.985, -1.537, 0.162)
H20: at (1.726, -1.652, -1.437)
H21: at (2.607, -0.853, -0.121)
H22: at (2.175, 0.558, -3.091)
H23: at (3.144, 1.128, -1.721)
H24: at (1.944, 2.194, -2.485)

3480 meV higher:
C1: at (-2.719, -1.478, -0.858)
S2: at (-2.150, -2.392, 0.436)
C3: at (-1.919, -0.993, 1.646)
O4: at (-0.691, -0.196, 1.220)
C5: at (-0.561, 0.786, 1.979)
O6: at (-0.966, 0.966, 3.044)
C7: at (0.600, 1.664, 1.649)
C8: at (1.290, 1.632, 0.292)
P9: at (0.857, 0.617, -1.058)
C10: at (1.607, -1.060, -0.502)
C11: at (2.123, 1.175, -2.290)
H12: at (-3.570, -0.941, -0.733)
H13: at (-2.805, -2.249, -1.704)
H14: at (-1.871, -0.671, -1.331)
H15: at (-1.787, -1.291, 2.703)
H16: at (-2.881, -0.398, 1.633)
H17: at (0.875, 2.446, 2.362)
H18: at (1.964, 2.444, 0.101)
H19: at (1.002, -1.622, 0.244)
H20: at (1.744, -1.608, -1.394)
H21: at (2.670, -1.017, -0.205)
H22: at (2.067, 0.483, -3.056)
H23: at (3.164, 1.147, -1.591)
H24: at (2.086, 2.144, -2.480)